# Bond dissociation enthalpies (computed, gas phase, 298.15 K, machine-learned potential, ±3 kJ/mol)

## O=S(=O)(c1ccncn1)c1cccc2ncccc12

bond	radicals formed	bond dissociation enthalpy (kJ/mol)
C-S	O=[S](=O)c1cccc2ncccc12 + [c]1ccncn1	308.6
C-S	O=[S](=O)c1ccncn1 + [c]1cccc2ncccc12	346.6
C-H	O=S(=O)(c1ccncn1)c1cccc2n[c]ccc12 + [H]	445.8
C-H	O=S(=O)(c1c[c]ncn1)c1cccc2ncccc12 + [H]	448.7
C-H	O=S(=O)(c1ccn[c]n1)c1cccc2ncccc12 + [H]	459.3
C-H	O=S(=O)(c1ccncn1)c1cccc2ncc[c]c12 + [H]	470.2
C-H	O=S(=O)(c1ccncn1)c1cccc2nc[c]cc12 + [H]	474.6
C-H	O=S(=O)(c1ccncn1)c1c[c]cc2ncccc12 + [H]	474.6
C-H	O=S(=O)(c1ccncn1)c1[c]ccc2ncccc12 + [H]	479.2
C-H	O=S(=O)(c1ccncn1)c1cc[c]c2ncccc12 + [H]	481.6
C-H	O=S(=O)(c1[c]cncn1)c1cccc2ncccc12 + [H]	488.0

## O=S(=O)(c1cncnn1)N(B(O)O)c1csc2nnccc12

bond	radicals formed	bond dissociation enthalpy (kJ/mol)
N-S	O=[S](=O)c1cncnn1 + OB(O)[N]c1csc2nnccc12	295.0
C-S	O=[S](=O)N(B(O)O)c1csc2nnccc12 + [c]1cncnn1	335.9
C-H	O=S(=O)(c1[c]ncnn1)N(B(O)O)c1csc2nnccc12 + [H]	454.3
C-H	O=S(=O)(c1cncnn1)N(B(O)O)c1csc2nn[c]cc12 + [H]	462.2
C-H	O=S(=O)(c1cn[c]nn1)N(B(O)O)c1csc2nnccc12 + [H]	466.2
B-N	O=S(=O)([N]c1csc2nnccc12)c1cncnn1 + O[B]O	467.7
C-H	O=S(=O)(c1cncnn1)N(B(O)O)c1csc2nnc[c]c12 + [H]	472.0
C-N	O=S(=O)([N]B(O)O)c1cncnn1 + [c]1csc2nnccc12	480.7
C-H	O=S(=O)(c1cncnn1)N(B(O)O)c1[c]sc2nnccc12 + [H]	497.0
O-H	[O]B(O)N(c1csc2nnccc12)S(=O)(=O)c1cncnn1 + [H]	504.5
B-O	O=S(=O)(c1cncnn1)N([B]O)c1csc2nnccc12 + [OH]	629.2

## O=S(=O)(c1cnnc(C(F)F)n1)c1ccn[nH]1

bond	radicals formed	bond dissociation enthalpy (kJ/mol)
C-S	O=[S](=O)c1ccn[nH]1 + FC(F)c1n[c]cnn1	297.4
C-S	O=[S](=O)c1cnnc(C(F)F)n1 + [c]1ccn[nH]1	371.2
C-H	O=S(=O)(c1cnnc([C](F)F)n1)c1ccn[nH]1 + [H]	394.0
C-C	O=S(=O)(c1cnn[c]n1)c1ccn[nH]1 + F[CH]F	427.7
C-F	O=S(=O)(c1cnnc([CH]F)n1)c1ccn[nH]1 + [F]	443.8
C-H	O=S(=O)(c1[c]nnc(C(F)F)n1)c1ccn[nH]1 + [H]	470.9
N-H	O=S(=O)(C1=CC=N[N]1)c1cnnc(C(F)F)n1 + [H]	471.8
C-H	O=S(=O)(c1cnnc(C(F)F)n1)c1c[c]n[nH]1 + [H]	496.7
C-H	O=S(=O)(c1cnnc(C(F)F)n1)c1[c]cn[nH]1 + [H]	510.8

## O=S(=O)(c1cnsc1)C1CCCS1

bond	radicals formed	bond dissociation enthalpy (kJ/mol)
C-S	O=[S](=O)c1cnsc1 + [CH]1CCCS1	273.3
C-S	O=[S](=O)C1CCCS1 + [c]1cnsc1	353.7
C-H	O=S(=O)([C]1CCCS1)c1cnsc1 + [H]	374.1
C-H	O=S(=O)(c1cnsc1)C1CC[CH]S1 + [H]	388.0
C-H	O=S(=O)(c1cnsc1)C1[CH]CCS1 + [H]	408.9
C-H	O=S(=O)(c1cnsc1)C1C[CH]CS1 + [H]	410.0
C-H	O=S(=O)(c1[c]nsc1)C1CCCS1 + [H]	471.5
C-H	O=S(=O)(c1[c]snc1)C1CCCS1 + [H]	492.8

## O=S(=O)(c1cocn1)C1CCCCNC1

bond	radicals formed	bond dissociation enthalpy (kJ/mol)
C-S	O=[S](=O)c1cocn1 + [CH]1CCCCNC1	307.7
C-S	O=[S](=O)C1CCCCNC1 + [c]1cocn1	354.6
C-H	O=S(=O)(c1cocn1)C1[CH]NCCCC1 + [H]	379.0
C-H	O=S(=O)(c1cocn1)C1CCC[CH]NC1 + [H]	383.9
C-H	O=S(=O)([C]1CCCCNC1)c1cocn1 + [H]	398.5
N-H	O=S(=O)(c1cocn1)C1CCCC[N]C1 + [H]	402.9
C-H	O=S(=O)(c1cocn1)C1[CH]CCCNC1 + [H]	408.1
C-H	O=S(=O)(c1cocn1)C1C[CH]CCNC1 + [H]	409.0
C-H	O=S(=O)(c1cocn1)C1CC[CH]CNC1 + [H]	411.5
C-H	O=S(=O)(c1co[c]n1)C1CCCCNC1 + [H]	500.4
C-H	O=S(=O)(c1[c]ocn1)C1CCCCNC1 + [H]	516.6

## O=S(=O)(c1n[nH]c(B(O)O)n1)c1ncns1

bond	radicals formed	bond dissociation enthalpy (kJ/mol)
C-S	O=[S](=O)c1n[nH]c(B(O)O)n1 + [c]1ncns1	321.8
C-S	O=[S](=O)c1ncns1 + OB(O)c1n[c]n[nH]1	346.0
C-H	O=S(=O)(c1n[nH]c(B(O)O)n1)c1n[c]ns1 + [H]	479.3
O-H	[O]B(O)c1nc(S(=O)(=O)c2ncns2)n[nH]1 + [H]	504.9
N-H	O=S(=O)(C1=N[N]C(B(O)O)=N1)c1ncns1 + [H]	507.8
C-B	O=S(=O)(c1n[c][nH]n1)c1ncns1 + O[B]O	545.6
B-O	O=S(=O)(c1n[nH]c([B]O)n1)c1ncns1 + [OH]	643.0